Geometry and vibrations (computed, gas phase, Å, at the energy minimum)

**C#CCCC(=O)SCF, C6H7FOS**

Frequencies (harmonic, cm-1): 32, 42, 68, 88, 111, 206, 286, 291, 331, 402, 474, 514, 518, 650, 657, 753, 768, 775, 935, 974, 1015, 1027, 1055, 1086, 1188, 1282, 1298, 1318, 1358, 1398, 1463, 1471, 1486, 1769, 2180, 3053, 3069, 3086, 3093, 3116, 3161, 3464
Zero-point energy: 73.4 kcal/mol
Entropy at 298.15 K (vibrations below 60 cm^-1 counted as 60): 428.4 J/(mol K)
Rotational constants (GHz): 4.532, 0.517, 0.488

16
C#CCCC(=O)SCF C6H7FOS
H -2.0233 2.7322 0.3065
C -0.5601 0.5838 0.0069
C 0.2209 -0.7052 0.0642
C 3.0392 -2.7832 -0.0830
C 2.4529 -1.7314 -0.1271
F -3.3550 2.1115 -1.0617
C 1.7106 -0.4747 -0.1716
H 1.8561 0.0091 -1.1363
H 3.5671 -3.7033 -0.0469
O -0.1135 1.6302 -0.3812
H 0.0438 -1.1856 1.0275
C -2.8513 2.0340 0.2158
S -2.2473 0.3918 0.5834
H -0.1898 -1.3741 -0.6946
H 2.1011 0.2100 0.5808
H -3.6513 2.2549 0.9173

**C#CCCC(=O)SCOc1ccccc1, C12H12O2S**

Frequencies (harmonic, cm-1): 11, 32, 38, 60, 76, 90, 137, 151, 212, 224, 287, 324, 351, 410, 419, 440, 457, 504, 517, 574, 622, 623, 647, 656, 698, 702, 722, 778, 791, 797, 841, 918, 958, 968, 982, 1001, 1013, 1018, 1032, 1042, 1058, 1098, 1102, 1171, 1187, 1211, 1234, 1280, 1293, 1316, 1318, 1342, 1352, 1374, 1478, 1486, 1491, 1492, 1531, 1639, 1646, 1755, 2179, 3047, 3069, 3073, 3093, 3134, 3164, 3185, 3193, 3205, 3212, 3216, 3464
Zero-point energy: 131.8 kcal/mol
Entropy at 298.15 K (vibrations below 60 cm^-1 counted as 60): 516.2 J/(mol K)
Rotational constants (GHz): 0.636, 0.467, 0.332

27
C#CCCC(=O)SCOc1ccccc1 C12H12O2S
C 3.3722 -0.6871 -3.0516
C 1.2352 -1.0149 1.3542
H -1.1899 2.8712 -1.9224
C -2.5030 0.0773 -0.5194
S -0.1161 -2.1840 1.3650
H 3.1965 -1.0105 0.5430
H 0.7420 -0.5176 -1.2255
C 1.7798 -0.3227 -0.9473
H 4.0077 -0.8343 -3.8889
H -0.8169 1.4340 2.0966
H -1.7377 -2.0140 3.1069
C -1.2864 -1.2989 2.4281
H 1.8286 0.7133 -0.6111
C 2.1879 -1.2487 0.2109
H -0.7022 -0.5620 2.9792
C -1.4184 2.1311 -1.1693
H 2.1497 -2.2875 -0.1148
C -1.9978 0.2250 0.7668
C 2.6438 -0.5088 -2.1084
H -0.3088 3.1228 0.3781
C -1.2109 1.3221 1.0977
H -2.6051 0.9174 -2.4855
O -2.3470 -0.7373 1.6920
C -0.9220 2.2703 0.1218
C -2.2141 1.0341 -1.4848
H -3.1096 -0.7876 -0.7448
O 1.3424 -0.1027 2.1336

**C#CCCC(=O)SCc1ccc(N)cc1, C12H13NOS**

Frequencies (harmonic, cm-1): 17, 37, 44, 59, 97, 106, 144, 177, 204, 259, 277, 307, 325, 337, 389, 399, 416, 481, 491, 512, 535, 584, 645, 651, 653, 666, 695, 721, 749, 781, 828, 839, 842, 857, 875, 918, 953, 973, 1018, 1025, 1034, 1090, 1092, 1144, 1176, 1200, 1210, 1232, 1237, 1272, 1304, 1341, 1358, 1360, 1370, 1456, 1474, 1475, 1483, 1559, 1634, 1657, 1674, 1734, 2176, 3058, 3062, 3074, 3105, 3120, 3138, 3163, 3172, 3180, 3202, 3452, 3563, 3665
Zero-point energy: 139.5 kcal/mol
Entropy at 298.15 K (vibrations below 60 cm^-1 counted as 60): 519.0 J/(mol K)
Rotational constants (GHz): 0.852, 0.389, 0.319

28
C#CCCC(=O)SCc1ccc(N)cc1 C12H13NOS
C 1.3483 -2.0714 -0.0385
H -3.0905 -2.7865 1.5775
C -1.2901 -2.1321 0.6639
O -1.4586 -2.2045 -0.5306
C -2.3322 0.5150 1.1851
H -3.6429 -0.8134 0.2468
H -4.0218 -0.4923 1.9356
H 2.3069 -2.4959 0.2544
H -0.8467 2.2218 1.0330
H 2.9133 -0.1305 1.0358
H 2.5090 3.8986 -1.2661
C -3.2059 -0.6573 1.2327
H 1.3775 3.6462 -2.4523
H 0.9018 -2.6939 -0.8106
C 2.3960 1.5734 -0.1427
H 0.1877 1.5693 -2.7074
C 1.6282 2.0722 -1.1981
H 3.0491 2.2405 0.4057
C 0.7194 -0.1429 -1.5317
C 0.7934 1.1966 -1.8912
H 0.0482 -0.8035 -2.0626
C -2.4314 -1.9197 1.6345
C 2.3185 0.2344 0.2075
S 0.2943 -2.2116 1.4377
C 1.4787 -0.6441 -0.4769
H -2.0519 -1.8306 2.6513
N 1.6472 3.4371 -1.5055
C -1.5456 1.4253 1.1125

**C#CCCSC(=O)Cc1ccncc1, C11H11NOS**

Frequencies (harmonic, cm-1): 18, 22, 34, 56, 94, 107, 148, 212, 220, 271, 311, 337, 378, 383, 467, 482, 508, 524, 621, 648, 658, 677, 709, 740, 766, 774, 817, 864, 884, 942, 957, 980, 1001, 1004, 1008, 1051, 1058, 1093, 1109, 1190, 1205, 1233, 1244, 1258, 1269, 1313, 1319, 1361, 1372, 1446, 1456, 1479, 1483, 1531, 1612, 1645, 1741, 2176, 3059, 3066, 3080, 3105, 3127, 3143, 3173, 3176, 3193, 3201, 3463
Zero-point energy: 121.6 kcal/mol
Entropy at 298.15 K (vibrations below 60 cm^-1 counted as 60): 498.2 J/(mol K)
Rotational constants (GHz): 1.042, 0.308, 0.279

25
C#CCCSC(=O)Cc1ccncc1 C11H11NOS
H -0.1479 -2.5725 -2.8149
C 1.1746 -0.2531 -5.1710
H -0.9586 -0.1901 -2.7742
C -0.2400 0.2726 2.1505
H 0.5398 3.5548 2.3592
C 0.6862 -0.3058 -4.0705
H 0.5750 0.3046 -2.0683
C -2.1124 1.7077 2.5696
C 0.3631 -1.0846 1.8980
H 1.3737 -2.0469 -2.0759
H -0.3466 -1.8681 2.1592
C -1.6040 0.4297 2.3644
C 0.3132 -1.8250 -2.1724
C 0.5492 1.4196 2.1439
O 1.7803 -0.7307 -0.0054
S -0.4443 -2.0347 -0.5505
N -1.3649 2.8124 2.5704
H 1.6039 -0.1898 -6.1397
H -3.1714 1.8494 2.7419
C -0.0554 2.6510 2.3572
C 0.1063 -0.4192 -2.7343
H -2.2658 -0.4257 2.3729
H 1.2718 -1.2130 2.4843
C 0.7602 -1.1978 0.4377
H 1.6140 1.3554 1.9679

**C#CCCSC(C)=O, C6H8OS**

Frequencies (harmonic, cm-1): 52, 57, 76, 98, 151, 226, 280, 338, 371, 468, 497, 534, 638, 646, 657, 739, 776, 955, 966, 1010, 1032, 1054, 1156, 1191, 1258, 1319, 1360, 1394, 1456, 1474, 1484, 1484, 1750, 2176, 3054, 3059, 3081, 3106, 3134, 3144, 3164, 3465
Zero-point energy: 77.7 kcal/mol
Entropy at 298.15 K (vibrations below 60 cm^-1 counted as 60): 413.5 J/(mol K)
Rotational constants (GHz): 4.298, 0.818, 0.729

16
C#CCCSC(C)=O C6H8OS
H 0.5254 -0.1474 -1.3870
O 0.9326 -1.3443 0.8894
H -0.1671 1.4517 -1.6399
H -1.3407 -0.7558 0.1247
H 2.8016 0.5214 2.1162
C -0.4105 0.4070 -1.4458
C -1.2264 -0.1190 -2.5379
H -2.5409 -0.9450 -4.1891
C 1.9702 -0.0049 2.5842
H 1.5534 0.6345 3.3589
C -1.9321 -0.5571 -3.4112
C -1.1462 0.2877 -0.1120
H -2.0913 0.8261 -0.1409
S -0.2150 0.9972 1.2582
C 0.9511 -0.3176 1.5219
H 2.3358 -0.9345 3.0103